## Calculated geometry and vibrations (isolated molecules, Å, at the energy minimum)

### O/C(=C/F)CCc1ccccc1, C10H11FO

Harmonic vibrations (cm^-1): 24, 33, 72, 110, 197, 252, 290, 316, 330, 352, 411, 441, 495, 539, 584, 618, 629, 713, 762, 774, 801, 807, 863, 912, 950, 990, 992, 1008, 1020, 1025, 1050, 1101, 1132, 1172, 1184, 1200, 1221, 1234, 1259, 1302, 1328, 1343, 1358, 1372, 1410, 1483, 1487, 1497, 1532, 1631, 1653, 1764, 3045, 3047, 3098, 3116, 3169, 3177, 3189, 3199, 3210, 3246, 3788
Zero-point energy: 5.102 eV
Entropy at 298.15 K (vibrations below 60 cm^-1 counted as 60): 436.8 J/(mol K)
Rotational constants (GHz): 2.070, 0.513, 0.488

23
O/C(=C/F)CCc1ccccc1 C10H11FO
H 1.403 0.886 -1.949
H 0.236 4.111 0.614
C 1.078 1.241 -0.979
C 0.488 0.802 1.306
H -0.147 -1.329 -1.933
O -2.068 -0.481 -0.366
C 0.248 2.158 1.505
C 0.904 0.325 0.063
C -1.378 -1.664 -0.255
H 0.982 3.289 -1.600
H -0.076 2.509 2.475
H 1.218 -1.660 0.780
H -1.437 0.244 -0.322
F -1.399 -3.871 0.486
H 0.157 -2.850 -1.096
H 0.344 0.102 2.119
C 1.104 -1.148 -0.176
C 0.840 2.596 -0.784
C -0.059 -1.793 -0.948
C -1.966 -2.647 0.421
H 2.023 -1.304 -0.743
H -2.917 -2.574 0.923
C 0.422 3.058 0.461

### O/C(=C\F)CCc1ccccc1, C10H11FO

Harmonic vibrations (cm^-1): 25, 44, 55, 128, 160, 249, 264, 350, 375, 408, 412, 467, 500, 567, 582, 629, 662, 711, 726, 764, 780, 860, 880, 920, 953, 969, 988, 1004, 1019, 1024, 1051, 1095, 1111, 1162, 1175, 1199, 1209, 1232, 1242, 1324, 1338, 1360, 1364, 1372, 1424, 1477, 1488, 1498, 1534, 1633, 1655, 1765, 3043, 3056, 3095, 3110, 3164, 3173, 3185, 3194, 3206, 3271, 3804
Zero-point energy: 5.113 eV
Entropy at 298.15 K (vibrations below 60 cm^-1 counted as 60): 436.6 J/(mol K)
Rotational constants (GHz): 1.481, 0.608, 0.527

23
O/C(=C\F)CCc1ccccc1 C10H11FO
C 0.982 2.176 1.526
C -1.402 -1.180 -1.208
C -0.259 -1.380 1.022
C 1.931 2.291 0.515
F -1.562 -0.105 -3.250
C 0.537 -0.114 0.871
H -0.472 -1.560 2.076
H -2.183 -0.471 0.617
C -1.593 -1.316 0.261
H -0.662 -2.051 -2.722
H -2.161 -2.228 0.456
H 0.317 -2.229 0.655
H 2.469 3.218 0.379
H -2.312 0.740 -1.535
C 2.185 1.205 -0.315
O -0.744 -2.228 -1.780
C -1.805 -0.129 -1.914
H -0.443 0.896 2.491
C 1.492 0.013 -0.137
H 0.783 3.013 2.180
H 1.688 -0.830 -0.788
C 0.292 0.981 1.700
H 2.922 1.286 -1.101